# Bonds broken and formed, computed (isolated molecules, 298.15 K, bond dissociation enthalpies in kJ/mol, from a machine-learned potential, ±2 kJ/mol)

OC1CCNCS1 + methane (C) -> methanol (CO) + C1CNCSC1
Broken: O-C in OC1CCNCS1 370, C-H in methane (C) 438
Formed: O-C in methanol (CO) 384, C-H in C1CNCSC1 391
ΔH = 808 - 775 = 33 kJ/mol

NCC1CC(CO)CO1 + hydrogen sulfide (S) -> NCC1CC(S)CO1 + methanol (CO)
Broken: C-C in NCC1CC(CO)CO1 366, S-H in hydrogen sulfide (S) 380
Formed: C-S in NCC1CC(S)CO1 307, C-H in methanol (CO) 402
ΔH = 746 - 709 = 37 kJ/mol

COC(O)CC1CO1 + ammonia (N) -> NC(O)CC1CO1 + methanol (CO)
Broken: C-O in COC(O)CC1CO1 373, N-H in ammonia (N) 449
Formed: C-N in NC(O)CC1CO1 364, O-H in methanol (CO) 438
ΔH = 822 - 802 = 20 kJ/mol